Vibrations, computed (gas phase, harmonic):

O=COCCCC(=O)O, C5H8O4:

Harmonic vibrations (cm^-1): 32, 48, 55, 147, 195, 246, 299, 346, 423, 498, 528, 627, 660, 776, 785, 870, 916, 944, 1044, 1046, 1083, 1123, 1177, 1223, 1226, 1254, 1315, 1327, 1393, 1403, 1422, 1435, 1470, 1479, 1524, 1788, 1816, 3060, 3066, 3074, 3080, 3108, 3119, 3135, 3768
Zero-point energy: 84.9 kcal/mol
Entropy at 298.15 K (vibrations below 60 cm^-1 counted as 60): 406.2 J/(mol K)
Rotational constants (GHz): 3.114, 0.785, 0.756

Nc1ccc([C@H]2CC[C@H](CCl)C2=O)cc1, C12H14ClNO:

Harmonic vibrations (cm^-1): 26, 32, 69, 89, 117, 156, 208, 236, 260, 268, 312, 332, 370, 410, 416, 495, 515, 531, 559, 583, 638, 652, 678, 711, 731, 763, 815, 826, 843, 868, 888, 909, 949, 956, 971, 991, 1010, 1035, 1060, 1090, 1109, 1137, 1153, 1173, 1180, 1206, 1225, 1231, 1288, 1294, 1304, 1309, 1324, 1326, 1336, 1356, 1370, 1382, 1467, 1480, 1501, 1513, 1562, 1632, 1657, 1676, 1802, 2979, 3015, 3042, 3061, 3096, 3112, 3119, 3161, 3170, 3172, 3196, 3203, 3566, 3668
Zero-point energy: 150.0 kcal/mol
Entropy at 298.15 K (vibrations below 60 cm^-1 counted as 60): 490.3 J/(mol K)
Rotational constants (GHz): 1.464, 0.244, 0.224

O=C(O)[C@H](CO)c1ccco1, C7H8O4:

Harmonic vibrations (cm^-1): 44, 53, 92, 116, 171, 237, 297, 342, 381, 502, 524, 582, 609, 659, 670, 737, 751, 815, 823, 863, 878, 902, 943, 979, 1032, 1038, 1104, 1130, 1165, 1182, 1222, 1232, 1284, 1296, 1312, 1399, 1404, 1425, 1447, 1506, 1547, 1640, 1802, 3021, 3065, 3110, 3258, 3270, 3295, 3765, 3799
Zero-point energy: 92.5 kcal/mol
Entropy at 298.15 K (vibrations below 60 cm^-1 counted as 60): 417.3 J/(mol K)
Rotational constants (GHz): 1.739, 0.904, 0.758

Cl[C@H]1CCCc2ccccc2NC1, C11H14ClN:

Harmonic vibrations (cm^-1): 54, 90, 147, 202, 215, 250, 262, 308, 315, 369, 378, 428, 456, 489, 558, 561, 600, 650, 714, 733, 765, 777, 827, 848, 860, 882, 914, 952, 985, 987, 1005, 1058, 1080, 1097, 1108, 1135, 1156, 1176, 1194, 1221, 1228, 1245, 1267, 1290, 1309, 1316, 1342, 1362, 1372, 1386, 1398, 1406, 1466, 1485, 1494, 1497, 1516, 1528, 1544, 1634, 1655, 3029, 3040, 3052, 3058, 3078, 3085, 3098, 3101, 3116, 3160, 3169, 3192, 3209, 3599
Zero-point energy: 145.1 kcal/mol
Entropy at 298.15 K (vibrations below 60 cm^-1 counted as 60): 434.6 J/(mol K)
Rotational constants (GHz): 1.724, 0.384, 0.333